Bonds broken and formed (calculated, isolated molecules, 298.15 K, bond dissociation enthalpies in kJ/mol, machine-learned potential, ±2 kJ/mol)

COS(=O)(=O)OCP(C)C + N -> CP(C)CN + COS(=O)(=O)O: ΔH 10.8 kJ/mol
  broken: C-O in COS(=O)(=O)OCP(C)C 348.8, N-H in N 448.6
  formed: C-N in CP(C)CN 331.0, O-H in COS(=O)(=O)O 455.6